## Geometry, computed (gas phase, Å, at the energy minimum)

27
C12H14O
H -2.37 -0.77 1.74
C 3.24 -0.18 1.22
C 1.93 0.69 -0.62
H 3.62 -0.07 2.23
C 3.05 -1.44 -0.81
C 3.54 -1.31 0.48
C -0.96 0.50 -0.23
C -2.43 0.40 -0.02
C -0.44 1.52 -0.91
O -3.21 1.22 -0.46
C 1.02 1.75 -1.19
H -1.13 2.26 -1.30
H -4.75 0.03 1.48
H -4.90 -0.89 -0.00
H 2.19 1.70 1.26
H 4.17 -2.08 0.90
H 1.86 -0.55 -2.36
H 3.29 -2.32 -1.40
H -0.33 -0.27 0.19
H 1.15 1.81 -2.27
H -4.68 -1.73 1.54
C 2.43 0.82 0.68
H -2.52 -1.70 0.27
C 2.24 -0.45 -1.35
H 1.29 2.73 -0.80
C -2.89 -0.80 0.78
C -4.40 -0.86 0.96
SMILES: CCC(=O)/C=C/Cc1ccccc1

27
C12H14O
C 1.79 -0.14 1.14
H 2.36 -0.15 3.18
H 0.72 -1.73 2.18
C -0.03 -1.62 0.24
H 3.35 -1.16 2.15
H 3.39 1.92 2.14
C -2.55 1.80 -1.05
H -2.57 2.82 -0.69
H -0.72 -2.43 0.46
H -4.51 -0.49 -2.59
C -3.64 -0.06 -2.12
H -2.46 -1.83 -2.33
H 0.78 -0.50 -1.39
H -0.52 1.46 -0.43
C -0.10 -1.10 -1.17
H -0.13 -1.95 -1.85
C 3.88 0.95 2.08
H -4.57 1.85 -1.78
C -2.48 -0.81 -1.96
C 2.87 -0.17 2.21
C 0.78 -1.21 1.23
O 1.78 0.73 0.28
C -1.40 1.04 -0.90
C -1.35 -0.27 -1.36
H 4.38 0.91 1.12
C -3.68 1.26 -1.66
H 4.62 0.88 2.87
SMILES: CCC(=O)/C=C\Cc1ccccc1